**Bond lengths and angles (calculated, isolated molecules, atoms numbered as in the SMILES, hydrogens last)**

Cc1cc(C(N)=O)no1

| bond | length (Å) |
| --- | --- |
| C1-C2 | 1.482 |
| C2:C3 | 1.355 |
| C3:C4 | 1.416 |
| C4-C5 | 1.491 |
| C5-N6 | 1.350 |
| C5=O7 | 1.216 |
| C4:N8 | 1.309 |
| N8:O9 | 1.383 |
| O9:C2 | 1.352 |

| angle | value (degrees) |
| --- | --- |
| C1-C2-C3 | 134.0 |
| C1-C2-O9 | 116.3 |
| C3-C2-O9 | 109.7 |
| C2-C3-C4 | 103.5 |
| C3-C4-C5 | 126.9 |
| C3-C4-N8 | 112.1 |
| C5-C4-N8 | 121.0 |
| C4-C5-N6 | 114.6 |
| C4-C5-O7 | 120.7 |
| N6-C5-O7 | 124.6 |
| C4-N8-O9 | 105.6 |
| N8-O9-C2 | 109.1 |

Cc1cc(C2CCC2)no1

| bond | length (Å) |
| --- | --- |
| C1-C2 | 1.483 |
| C2:C3 | 1.355 |
| C3:C4 | 1.426 |
| C4-C5 | 1.483 |
| C5-C6 | 1.549 |
| C6-C7 | 1.544 |
| C7-C8 | 1.544 |
| C4:N9 | 1.309 |
| N9:O10 | 1.398 |
| O10:C2 | 1.344 |
| C8-C5 | 1.549 |

| angle | value (degrees) |
| --- | --- |
| C1-C2-C3 | 133.8 |
| C1-C2-O10 | 116.4 |
| C3-C2-O10 | 109.8 |
| C2-C3-C4 | 104.1 |
| C3-C4-C5 | 128.5 |
| C3-C4-N9 | 111.3 |
| C5-C4-N9 | 120.2 |
| C4-C5-C6 | 118.9 |
| C4-C5-C8 | 118.9 |
| C6-C5-C8 | 87.7 |
| C5-C6-C7 | 88.3 |
| C6-C7-C8 | 88.1 |
| C7-C8-C5 | 88.3 |
| C4-N9-O10 | 105.9 |

Cc1cc(CC(=O)O)no1

| bond | length (Å) |
| --- | --- |
| C1-C2 | 1.482 |
| C2:C3 | 1.355 |
| C3:C4 | 1.421 |
| C4-C5 | 1.489 |
| C5-C6 | 1.507 |
| C6=O7 | 1.201 |
| C6-O8 | 1.348 |
| C4:N9 | 1.308 |
| N9:O10 | 1.392 |
| O10:C2 | 1.346 |

| angle | value (degrees) |
| --- | --- |
| C1-C2-C3 | 133.8 |
| C1-C2-O10 | 116.4 |
| C3-C2-O10 | 109.8 |
| C2-C3-C4 | 103.8 |
| C3-C4-C5 | 129.7 |
| C3-C4-N9 | 111.7 |
| C5-C4-N9 | 118.5 |
| C4-C5-C6 | 113.6 |
| C5-C6-O7 | 126.4 |
| C5-C6-O8 | 110.6 |
| O7-C6-O8 | 122.9 |
| C4-N9-O10 | 105.6 |
| N9-O10-C2 | 109.1 |

Cc1cc(CCO)no1

| bond | length (Å) |
| --- | --- |
| C1-C2 | 1.482 |
| C2:C3 | 1.355 |
| C3:C4 | 1.423 |
| C4-C5 | 1.495 |
| C5-C6 | 1.522 |
| C6-O7 | 1.412 |
| C4:N8 | 1.309 |
| N8:O9 | 1.393 |
| O9:C2 | 1.345 |

| angle | value (degrees) |
| --- | --- |
| C1-C2-C3 | 133.8 |
| C1-C2-O9 | 116.5 |
| C3-C2-O9 | 109.8 |
| C2-C3-C4 | 104.2 |
| C3-C4-C5 | 128.5 |
| C3-C4-N8 | 111.0 |
| C5-C4-N8 | 120.5 |
| C4-C5-C6 | 113.4 |
| C5-C6-O7 | 112.7 |
| C4-N8-O9 | 106.3 |
| N8-O9-C2 | 108.8 |

Cc1ccc(-c2cc(C(C)C)on2)cc1

| bond | length (Å) |
| --- | --- |
| C1-C2 | 1.502 |
| C2:C3 | 1.397 |
| C3:C4 | 1.385 |
| C4:C5 | 1.398 |
| C5-C6 | 1.468 |
| C6:C7 | 1.426 |
| C7:C8 | 1.356 |
| C8-C9 | 1.491 |
| C9-C10 | 1.529 |
| C9-C11 | 1.522 |
| C8:O12 | 1.346 |
| O12:N13 | 1.392 |
| C5:C14 | 1.393 |
| C14:C15 | 1.391 |
| C15:C2 | 1.392 |
| N13:C6 | 1.313 |

| angle | value (degrees) |
| --- | --- |
| C1-C2-C3 | 120.7 |
| C1-C2-C15 | 121.2 |
| C3-C2-C15 | 118.1 |
| C2-C3-C4 | 121.2 |
| C3-C4-C5 | 120.3 |
| C4-C5-C6 | 120.6 |
| C4-C5-C14 | 118.8 |
| C6-C5-C14 | 120.6 |
| C5-C6-C7 | 128.5 |
| C5-C6-N13 | 120.4 |
| C7-C6-N13 | 111.1 |
| C6-C7-C8 | 104.1 |
| C7-C8-C9 | 133.9 |
| C7-C8-O12 | 109.6 |